Computed positions (Å), displacements from the relaxed shape (Å), forces (kJ/mol/Å, ±0.9) and work on the way back, half of force times distance (kJ/mol), a distorted molecule. Atoms in the order of the SMILES, hydrogens last

## CP(C)c1cc(C(N)=O)no1

20
positions, displacements, forces, work
C -2.600 -1.339 -0.597 0.003 0.038 0.119 -437.4 260.1 -805.0 43.6
P -2.148 0.563 -0.768 -0.021 0.165 -0.040 124.3 -278.2 159.0 27.4
C -2.736 1.124 1.011 -0.002 0.239 0.075 -815.4 -1912.5 -74.1 230.5
C -0.218 0.185 -0.305 0.143 -0.033 0.032 -923.8 891.7 -1062.0 97.8
C 0.808 0.806 -0.747 0.062 0.070 0.184 125.8 494.6 -706.7 43.8
C 1.868 0.283 -0.131 0.049 0.054 0.026 -783.4 -189.4 326.5 20.1
C 3.049 0.473 -0.543 -0.225 -0.008 -0.178 1621.0 37.7 122.6 193.4
N 4.189 -0.273 0.491 0.104 -0.133 -0.028 169.0 475.6 -1261.3 5.2
O 3.657 1.154 -1.324 0.000 -0.039 -0.051 -209.2 7.6 -100.4 -2.4
N 1.477 -0.505 0.835 0.080 0.025 0.012 -49.3 -157.8 110.6 3.3
O -0.054 -0.481 0.568 -0.074 0.066 -0.154 406.0 -1067.9 1383.7 156.8
H -2.276 -1.880 0.126 0.001 0.002 -0.066 214.1 -272.7 500.0 16.7
H -2.280 -2.033 -1.630 -0.108 -0.159 -0.047 -90.8 227.9 258.4 19.3
H -3.834 -1.325 -0.606 -0.146 0.113 0.186 300.2 -22.8 5.5 22.7
H -2.315 1.849 1.014 0.074 -0.041 -0.155 704.8 1593.1 112.0 15.3
H -2.408 0.373 1.833 -0.010 0.175 0.122 19.7 130.1 -139.6 -2.8
H -3.836 0.774 0.974 -0.012 -0.122 0.062 130.6 211.1 -3.8 13.8
H 0.818 1.399 -1.687 0.013 0.020 0.102 17.1 -33.8 106.7 -5.2
H 3.846 -0.551 1.207 0.147 0.156 -0.043 -484.3 -426.4 1093.5 92.4
H 5.140 0.056 0.488 0.066 0.065 0.050 -39.3 32.1 -25.8 0.9

Sum of the work: 992.4 kJ/mol. Energy above the relaxed shape: 992.4 kJ/mol